Calculated conformers (gas phase, atoms numbered as in the SMILES, hydrogens last, from a machine-learned potential, ±0.004 eV)

**O=S(=O)(N[C@@H]1CCCNC1)[C@@H]1C[C@@H]2CCCC[C@@H]21**

conformer: shape | energy above the lowest (eV)
- 1: O1-S2-N4-C5 21°; S2-N4-C5-C6 -86°; O1-S2-C11-C12 169° | 0.000
- 2: O1-S2-N4-C5 -3°; S2-N4-C5-C6 -79°; O1-S2-C11-C12 59° | 0.039
- 3: O1-S2-N4-C5 121°; S2-N4-C5-C6 -159°; O1-S2-C11-C12 161° | 0.091
- 4: O1-S2-N4-C5 157°; S2-N4-C5-C6 -113°; O1-S2-C11-C12 38° | 0.114

**O=S(=O)(N[C@@H]1CCCNC1)[C@@H]1C[C@@H]2CCCC[C@H]21**

- 1: O1-S2-N4-C5 12°; S2-N4-C5-C6 -167°; O1-S2-C11-C12 176°; N4 on C5 axial; C12 on C13 equatorial; C11 on C18 equatorial | 0.000
- 2: O1-S2-N4-C5 16°; S2-N4-C5-C6 -84°; O1-S2-C11-C12 57°; N4 on C5 axial; C12 on C13 equatorial; C11 on C18 equatorial | 0.019
- 3: O1-S2-N4-C5 -28°; S2-N4-C5-C6 -155°; O1-S2-C11-C12 47°; N4 on C5 axial; C12 on C13 equatorial; C11 on C18 equatorial | 0.073
- 4: O1-S2-N4-C5 -16°; S2-N4-C5-C6 -148°; O1-S2-C11-C12 47° | 0.091
- 5: O1-S2-N4-C5 48°; S2-N4-C5-C6 -149°; O1-S2-C11-C12 -82° | 0.145

**O=S(=O)(N[C@@H]1CCCNC1)[C@@H]1C[C@H]2CCCC[C@@H]21**

- 1: O1-S2-N4-C5 -135°; S2-N4-C5-C6 -160°; O1-S2-C11-C12 176°; N4 on C5 axial; C12 on C13 equatorial; C11 on C18 equatorial | 0.000
- 2: O1-S2-N4-C5 -3°; S2-N4-C5-C6 -81°; O1-S2-C11-C12 58°; N4 on C5 axial; C12 on C13 equatorial; C11 on C18 equatorial | 0.002
- 3: O1-S2-N4-C5 -125°; S2-N4-C5-C6 -162°; O1-S2-C11-C12 -64°; N4 on C5 axial; C12 on C13 equatorial; C11 on C18 equatorial | 0.050
- 4: O1-S2-N4-C5 4°; S2-N4-C5-C6 -83°; O1-S2-C11-C12 -67°; N4 on C5 axial; C12 on C13 equatorial; C11 on C18 equatorial | 0.052
- 5: O1-S2-N4-C5 -97°; S2-N4-C5-C6 -91°; O1-S2-C11-C12 -73°; N4 on C5 axial; C12 on C13 equatorial; C11 on C18 equatorial | 0.126